## Electron affinities of radicals (computed, isolated molecules, 298.15 K, ±0.5 kcal/mol)

radical,anion,electron affinity (kcal/mol)
[NH]C(=O)c1ncccc1CO,[NH-]C(=O)c1ncccc1CO,77.9